Calculated proton affinities (gas phase, 298.15 K, machine-learned potential, ±0.5 kcal/mol)

C1CC2CSCC2S1

ion formed	atom	proton affinity (kcal/mol)
C1CC2C[SH+]CC2S1	S	207.3
C1CC2CSCC2[SH+]1	S	206.8

C=CCC1CS1

ion formed	atom	proton affinity (kcal/mol)
C=CCC1C[SH+]1	S	201.2

Oc1cc([SiH3])ccn1

ion formed	atom	proton affinity (kcal/mol)
Oc1cc([SiH3])cc[nH+]1	N	219.4
[OH2+]c1cc([SiH3])ccn1	O	176.7

NC1CSC(Cl)C1

ion formed	atom	proton affinity (kcal/mol)
[NH3+]C1CSC(Cl)C1	N	218.5
NC1C[SH+]C(Cl)C1	S	200.8

O=C(C=CCC1CC1)CF

ion formed	atom	proton affinity (kcal/mol)
[OH+]=C(C=CCC1CC1)CF	O	204.5

C=CC(CCO)OC(C)=N

ion formed	atom	proton affinity (kcal/mol)
C=CC(CCO)OC(C)=[NH2+]	N	231.5
C=CC(CCO)[OH+]C(C)=N	O	200.8